Isomers (computed, gas phase, 298.15 K)

**C13H15NO (±0.2 kcal/mol)**

| isomer | relative enthalpy (kcal/mol) |
| --- | --- |
| C=C/C=C(\CN)C(=O)c1ccc(C)cc1 | 0.0 |
| C=C/C=C(/CN)C(=O)c1ccc(C)cc1 | 0.9 |

**C12H19N4OP (±0.8 kcal/mol)**

| isomer | relative enthalpy (kcal/mol) |
| --- | --- |
| CP(C)[C@@H]1CCC[C@H](C(=O)Nc2ccncn2)N1 | 0.0 |
| C=Cc1nccnc1[C@@](N)(CC(N)=O)CP(C)C | 15.9 |

**C11H10FNO3 (±0.3 kcal/mol)**

| isomer | relative enthalpy (kcal/mol) |
| --- | --- |
| COC(=O)/C=N\C(=O)Cc1ccc(F)cc1 | 0.0 |
| COC(=O)/C=N/C(=O)Cc1ccc(F)cc1 | 0.8 |

**C6H13BO2S (±0.2 kcal/mol)**

| isomer | relative enthalpy (kcal/mol) |
| --- | --- |
| OB(O)[C@@H]1CCC[C@H](S)C1 | 0.0 |
| OB(O)[C@@H]1CCC[C@@H](S)C1 | 0.1 |